# Computed proton affinities of CSc1nc(N)c[nH]1 (isolated molecules, 298.15 K, ±1.9 kJ/mol)

| ion formed | atom | proton affinity (kJ/mol) |
| --- | --- | --- |
| CSc1[nH]cc(N)[nH+]1 | N | 961.5 |
| CSc1nc([NH3+])c[nH]1 | N | 899.8 |
| C[SH+]c1nc(N)c[nH]1 | S | 830.0 |